# Calculated heats of reaction (isolated molecules, 298.15 K, ±0.7 kcal/mol)

reaction: heat of reaction (kcal/mol)
O=C(O)C=CC1CCC1 + OCCc1ccccc1 → O=C(C=CC1CCC1)OCCc1ccccc1 + O: -3.9
C=CC1CO1 + CC(=O)OC[SiH3] → O=C(C=CC1CO1)OC[SiH3] + C: -5.0
O=C(C=CCO)OCCCO + Cl → O=C(C=CCCl)OCCCO + O: -7.7
O=C(C=CCF)OC(Cl)B(O)O + Cl → O=C(C=CCF)OCB(O)O + ClCl: 28.0